**Bond lengths and angles, computed (isolated molecules, atoms numbered as in the SMILES, hydrogens last)**

CC(=O)N[C@H](Cc1cnc[nH]1)[C@H]1CCCCO1

bond: length (Å)
C1-C2: 1.505
C2=O3: 1.229
C2-N4: 1.349
N4-C5: 1.449
C5-C6: 1.530
C6-C7: 1.492
C7:C8: 1.370
C8:N9: 1.377
N9:C10: 1.312
C10:N11: 1.359
C5-C12: 1.524
C12-C13: 1.520
C13-C14: 1.525
C14-C15: 1.524
C15-C16: 1.517
C16-O17: 1.421
N11:C7: 1.377
O17-C12: 1.423

angle: value (degrees)
C1-C2-O3: 121.4
C1-C2-N4: 116.1
O3-C2-N4: 122.5
C2-N4-C5: 123.1
N4-C5-C6: 112.6
N4-C5-C12: 109.1
C6-C5-C12: 110.8
C5-C6-C7: 114.8
C6-C7-C8: 131.0
C6-C7-N11: 124.0
C8-C7-N11: 104.9
C7-C8-N9: 111.0
C8-N9-C10: 104.7
N9-C10-N11: 112.3

CC(=O)N[C@H](Cc1nc(C#N)ncc1N)c1cc(N)ccc1O

bond: length (Å)
C1-C2: 1.505
C2=O3: 1.230
C2-N4: 1.348
N4-C5: 1.452
C5-C6: 1.546
C6-C7: 1.493
C7:N8: 1.330
N8:C9: 1.333
C9-C10: 1.445
C10#N11: 1.157
C9:N12: 1.332
N12:C13: 1.328
C13:C14: 1.399
C14-N15: 1.368
C5-C16: 1.506
C16:C17: 1.391
C17:C18: 1.395
C18-N19: 1.398
C18:C20: 1.393
C20:C21: 1.389
C21:C22: 1.386
C22-O23: 1.381
C14:C7: 1.410
C22:C16: 1.394

angle: value (degrees)
C1-C2-O3: 121.6
C1-C2-N4: 116.5
O3-C2-N4: 121.9
C2-N4-C5: 119.6
N4-C5-C6: 111.1
N4-C5-C16: 112.3
C6-C5-C16: 111.5
C5-C6-C7: 110.3
C6-C7-N8: 118.4
C6-C7-C14: 120.3
N8-C7-C14: 121.3
C7-N8-C9: 117.1
N8-C9-C10: 116.4
N8-C9-N12: 126.9

CC(=O)N[C@](Cl)(C#N)S(=O)(=O)c1nnon1

bond: length (Å)
C1-C2: 1.501
C2=O3: 1.205
C2-N4: 1.396
N4-C5: 1.410
C5-Cl6: 1.789
C5-C7: 1.462
C7#N8: 1.156
C5-S9: 1.855
S9=O10: 1.415
S9=O11: 1.424
S9-C12: 1.771
C12:N13: 1.379
N13:N14: 1.248
N14:O15: 1.420
O15:N16: 1.338
N16:C12: 1.299

angle: value (degrees)
C1-C2-O3: 125.3
C1-C2-N4: 113.8
O3-C2-N4: 120.9
C2-N4-C5: 120.5
N4-C5-Cl6: 114.6
N4-C5-C7: 113.4
N4-C5-S9: 106.3
Cl6-C5-C7: 109.8
Cl6-C5-S9: 104.4
C7-C5-S9: 107.6
C5-C7-N8: 171.9
C5-S9-O10: 109.6
C5-S9-O11: 105.4
C5-S9-C12: 101.3

CC(=O)N[C@](Cl)(Cc1nnon1)c1cccc(OCN)n1

bond: length (Å)
C1-C2: 1.507
C2=O3: 1.215
C2-N4: 1.371
N4-C5: 1.420
C5-Cl6: 1.812
C5-C7: 1.545
C7-C8: 1.486
C8:N9: 1.387
N9:N10: 1.252
N10:O11: 1.395
O11:N12: 1.357
C5-C13: 1.527
C13:C14: 1.380
C14:C15: 1.396
C15:C16: 1.378
C16:C17: 1.400
C17-O18: 1.340
O18-C19: 1.453
C19-N20: 1.417
C17:N21: 1.325
N12:C8: 1.300
N21:C13: 1.342

angle: value (degrees)
C1-C2-O3: 123.4
C1-C2-N4: 113.7
O3-C2-N4: 122.9
C2-N4-C5: 125.3
N4-C5-Cl6: 110.7
N4-C5-C7: 112.5
N4-C5-C13: 109.0
Cl6-C5-C7: 106.3
Cl6-C5-C13: 108.9
C7-C5-C13: 109.4
C5-C7-C8: 110.0
C7-C8-N9: 123.5
C7-C8-N12: 125.4
N9-C8-N12: 111.0

CC(=O)N[C@H](Cl)c1nc(/N=N\c2cc(CCO)[nH]n2)c(O)cc1Cl

bond: length (Å)
C1-C2: 1.505
C2=O3: 1.214
C2-N4: 1.374
N4-C5: 1.400
C5-Cl6: 1.863
C5-C7: 1.501
C7:N8: 1.321
N8:C9: 1.322
C9-N10: 1.429
N10=N11: 1.250
N11-C12: 1.430
C12:C13: 1.406
C13:C14: 1.381
C14-C15: 1.496
C15-C16: 1.521
C16-O17: 1.422
C14:N18: 1.350
N18:N19: 1.352
C9:C20: 1.400
C20-O21: 1.342
C20:C22: 1.392
C22:C23: 1.385
C23-Cl24: 1.719
C23:C7: 1.401
N19:C12: 1.323

angle: value (degrees)
C1-C2-O3: 123.7
C1-C2-N4: 114.7
O3-C2-N4: 121.6
C2-N4-C5: 121.0
N4-C5-Cl6: 111.5
N4-C5-C7: 110.6
Cl6-C5-C7: 106.2
C5-C7-N8: 115.3
C5-C7-C23: 124.0
N8-C7-C23: 120.8
C7-N8-C9: 120.5
N8-C9-N10: 122.7
N8-C9-C20: 122.4
N10-C9-C20: 114.6

CC(=O)NC(F)(F)[C@]1(Cl)OC[C@]2(Cl)COCC[C@@]21Br

bond: length (Å)
C1-C2: 1.502
C2=O3: 1.209
C2-N4: 1.395
N4-C5: 1.402
C5-F6: 1.357
C5-F7: 1.359
C5-C8: 1.556
C8-Cl9: 1.806
C8-O10: 1.376
O10-C11: 1.439
C11-C12: 1.524
C12-Cl13: 1.788
C12-C14: 1.531
C14-O15: 1.403
O15-C16: 1.418
C16-C17: 1.514
C17-C18: 1.541
C18-Br19: 1.935
C18-C8: 1.559
C18-C12: 1.550

angle: value (degrees)
C1-C2-O3: 123.3
C1-C2-N4: 118.0
O3-C2-N4: 118.6
C2-N4-C5: 126.5
N4-C5-F6: 110.4
N4-C5-F7: 112.8
N4-C5-C8: 111.6
F6-C5-F7: 103.9
F6-C5-C8: 109.9
F7-C5-C8: 108.0
C5-C8-Cl9: 104.5
C5-C8-O10: 106.9
C5-C8-C18: 117.9
Cl9-C8-O10: 111.3